**Calculated heats of reaction (isolated molecules, 298.15 K, ±3 kJ/mol)**

reaction: reaction enthalpy (kJ/mol) | Gibbs energy of reaction (kJ/mol)
- N#CCNc1ccn[nH]1 + ClCl = N#CCNc1[nH]ncc1Cl + Cl: -110.2 | -107.6
- N#CCNc1ccn[nH]1 + C = C#N + CCNc1ccn[nH]1: 21.4 | 18.8
- N#CCNc1ccn[nH]1 + O[N+](=O)[O-] = N#CCNc1cc([N+](=O)[O-])n[nH]1 + O: -109.8 | -104.4
- N#CCNc1ccn[nH]1 + O = NC(=O)CNc1ccn[nH]1: -90.4 | -41.2
- N#CCNc1nnns1 + C = CC#N + CNc1nnns1: -13.9 | -20.2
- N#CCNc1nnns1 + ClCl = N#CC(Cl)Nc1nnns1 + Cl: -104.3 | -101.7
- N#CCNc1nnns1 + O = NC(=O)CNc1nnns1: -103.3 | -57.7
- N#CCNc1nnns1 + C = C#N + CCNc1nnns1: 11.3 | 8.3
- N#CCOC(=O)c1csnc1C(=O)NC(N)=O + O = N#CCO + NC(=O)NC(=O)c1nscc1C(=O)O: -5.9 | -10.2
- N#CCOC(=O)c1csnc1C(=O)NC(N)=O + ClCl = N#CC(Cl)OC(=O)c1csnc1C(=O)NC(N)=O + Cl: -94.7 | -90.6
- N#CCOC(=O)c1csnc1C(=O)NC(N)=O + C = Cc1csnc1C(=O)NC(N)=O + N#CCOC=O: 14.3 | 2.7
- N#CCOC(=O)c1csnc1C(=O)NC(N)=O + O[N+](=O)[O-] = N#CCOC(=O)c1c(C(=O)NC(N)=O)nsc1[N+](=O)[O-] + O: -80.7 | -73.1
- N#CCOC1CNCC1F + O = NC(=O)COC1CNCC1F: -90.5 | -44.7
- N#CCOC1CNCC1F + C = CC#N + COC1CNCC1F: -5.3 | -10.8
- N#CCOC1CNCC1F + C = C#N + CCOC1CNCC1F: 14.9 | 12.5
- N#CCOC1CNCC1F + ClCl = N#CCOC1(Cl)CNCC1F + Cl: -132.9 | -128.9